Conformers, computed (isolated molecules, atoms numbered as in the SMILES, hydrogens last, from a machine-learned potential, ±0.004 eV)

CC(=O)NC/N=C\CS(C)(=O)=O:

{"conformer": "1", "shape": "C1-C2-N4-C5 -174°; C2-N4-C5-N6 108°; N4-C5-N6-C7 -83°; N6-C7-C8-S9 112°; C7-C8-S9-C10 -167°", "delta_e_ev": 0.000}
{"conformer": "2", "shape": "C1-C2-N4-C5 173°; C2-N4-C5-N6 -107°; N4-C5-N6-C7 84°; N6-C7-C8-S9 -112°; C7-C8-S9-C10 167°", "delta_e_ev": 0.001}
{"conformer": "3", "shape": "C1-C2-N4-C5 -171°; C2-N4-C5-N6 81°; N4-C5-N6-C7 -116°; N6-C7-C8-S9 144°; C7-C8-S9-C10 -67°", "delta_e_ev": 0.013}
{"conformer": "4", "shape": "C1-C2-N4-C5 -175°; C2-N4-C5-N6 85°; N4-C5-N6-C7 -114°; N6-C7-C8-S9 -88°; C7-C8-S9-C10 -180°", "delta_e_ev": 0.049}
{"conformer": "5", "shape": "C1-C2-N4-C5 -179°; C2-N4-C5-N6 -174°; N4-C5-N6-C7 178°; N6-C7-C8-S9 -114°; C7-C8-S9-C10 66°", "delta_e_ev": 0.165}

CC(=O)NC/N=C/C[N+](=O)[O-]:

{"conformer": "1", "shape": "C1-C2-N4-C5 -173°; C2-N4-C5-N6 76°; N4-C5-N6-C7 -112°; N6-C7-C8-N9 127°; C7-C8-N9-O10 46°", "delta_e_ev": 0.000}
{"conformer": "2", "shape": "C1-C2-N4-C5 174°; C2-N4-C5-N6 -76°; N4-C5-N6-C7 112°; N6-C7-C8-N9 -123°; C7-C8-N9-O10 -46°", "delta_e_ev": 0.006}
{"conformer": "3", "shape": "C1-C2-N4-C5 170°; C2-N4-C5-N6 -77°; N4-C5-N6-C7 111°; N6-C7-C8-N9 134°; C7-C8-N9-O10 -112°", "delta_e_ev": 0.022}
{"conformer": "4", "shape": "C1-C2-N4-C5 -177°; C2-N4-C5-N6 -172°; N4-C5-N6-C7 135°; N6-C7-C8-N9 130°; C7-C8-N9-O10 -129°", "delta_e_ev": 0.100}
{"conformer": "5", "shape": "C1-C2-N4-C5 175°; C2-N4-C5-N6 171°; N4-C5-N6-C7 -138°; N6-C7-C8-N9 128°; C7-C8-N9-O10 -136°", "delta_e_ev": 0.107}

CC(=O)OC/C=N\CBr:

{"conformer": "1", "shape": "C1-C2-O4-C5 -179°; C2-O4-C5-C6 79°; O4-C5-C6-N7 -132°; C6-N7-C8-Br9 -71°", "delta_e_ev": 0.000}
{"conformer": "2", "shape": "C1-C2-O4-C5 -179°; C2-O4-C5-C6 -82°; O4-C5-C6-N7 -149°; C6-N7-C8-Br9 -67°", "delta_e_ev": 0.043}
{"conformer": "3", "shape": "C1-C2-O4-C5 180°; C2-O4-C5-C6 -66°; O4-C5-C6-N7 -55°; C6-N7-C8-Br9 108°", "delta_e_ev": 0.052}
{"conformer": "4", "shape": "C1-C2-O4-C5 -179°; C2-O4-C5-C6 -70°; O4-C5-C6-N7 -73°; C6-N7-C8-Br9 -88°", "delta_e_ev": 0.082}
{"conformer": "5", "shape": "C1-C2-O4-C5 179°; C2-O4-C5-C6 -174°; O4-C5-C6-N7 -91°; C6-N7-C8-Br9 -89°", "delta_e_ev": 0.129}